Computed bond dissociation enthalpy by substituent (gas phase, 298.15 K, machine-learned potential, ±0.5 kcal/mol)

substituent: molecule; product; bond dissociation enthalpy (kcal/mol)
- phenyl: N#CC(N)(CB(O)O)c1ccccc1; N#C[C](CB(O)O)c1ccccc1 + [NH2]; 67.5
- 4-cyanophenyl: N#Cc1ccc(C(N)(C#N)CB(O)O)cc1; N#C[C](CB(O)O)c1ccc(C#N)cc1 + [NH2]; 67.5
- formyl: N#CC(N)(C=O)CB(O)O; N#C[C](C=O)CB(O)O + [NH2]; 73.1
- amino: N#CC(N)(N)CB(O)O; N#C[C](N)CB(O)O + [NH2]; 74.4
- aminomethyl: N#CC(N)(CN)CB(O)O; N#C[C](CN)CB(O)O + [NH2]; 75.5
- H: N#CC(N)CB(O)O; N#C[CH]CB(O)O + [NH2]; 76.5
- 2-oxopropyl: CC(=O)CC(N)(C#N)CB(O)O; CC(=O)C[C](C#N)CB(O)O + [NH2]; 76.8

- vinyl: C=CCNC(=O)NC[N+](=O)[O-]; C=C[CH]NC(=O)NC[N+](=O)[O-] + [H]; 82.5
- ethynyl: C#CCNC(=O)NC[N+](=O)[O-]; C#C[CH]NC(=O)NC[N+](=O)[O-] + [H]; 82.8
- phenyl: O=C(NCc1ccccc1)NC[N+](=O)[O-]; O=C(N[CH]c1ccccc1)NC[N+](=O)[O-] + [H]; 83.7
- carboxy: O=C(O)CNC(=O)NC[N+](=O)[O-]; O=C(O)[CH]NC(=O)NC[N+](=O)[O-] + [H]; 84.4
- methoxycarbonyl: COC(=O)CNC(=O)NC[N+](=O)[O-]; COC(=O)[CH]NC(=O)NC[N+](=O)[O-] + [H]; 84.9
- carbamoyl: NC(=O)CNC(=O)NC[N+](=O)[O-]; NC(=O)[CH]NC(=O)NC[N+](=O)[O-] + [H]; 85.1
- cyano: N#CCNC(=O)NC[N+](=O)[O-]; N#C[CH]NC(=O)NC[N+](=O)[O-] + [H]; 85.6
- nitro: O=C(NC[N+](=O)[O-])NC[N+](=O)[O-]; O=C(N[CH][N+](=O)[O-])NC[N+](=O)[O-] + [H]; 89.1
- methylthio: CSCNC(=O)NC[N+](=O)[O-]; CS[CH]NC(=O)NC[N+](=O)[O-] + [H]; 91.7
- cyclopropyl: O=C(NCC1CC1)NC[N+](=O)[O-]; O=C(N[CH]C1CC1)NC[N+](=O)[O-] + [H]; 93.2
- acetamido: CC(=O)NCNC(=O)NC[N+](=O)[O-]; CC(=O)N[CH]NC(=O)NC[N+](=O)[O-] + [H]; 93.2
- methyl: CCNC(=O)NC[N+](=O)[O-]; C[CH]NC(=O)NC[N+](=O)[O-] + [H]; 93.6
- H: CNC(=O)NC[N+](=O)[O-]; [CH2]NC(=O)NC[N+](=O)[O-] + [H]; 94.7
- methylsulfonyl: CS(=O)(=O)CNC(=O)NC[N+](=O)[O-]; CS(=O)(=O)[CH]NC(=O)NC[N+](=O)[O-] + [H]; 94.8
- tert-butyl: CC(C)(C)CNC(=O)NC[N+](=O)[O-]; CC(C)(C)[CH]NC(=O)NC[N+](=O)[O-] + [H]; 95.5
- chloro: O=C(NCCl)NC[N+](=O)[O-]; O=C(N[CH]Cl)NC[N+](=O)[O-] + [H]; 95.6
- trifluoromethyl: O=C(NC[N+](=O)[O-])NCC(F)(F)F; O=C(N[CH]C(F)(F)F)NC[N+](=O)[O-] + [H]; 95.7
- benzyl: O=C(NCCc1ccccc1)NC[N+](=O)[O-]; O=C(N[CH]Cc1ccccc1)NC[N+](=O)[O-] + [H]; 96.1
- bromo: O=C(NCBr)NC[N+](=O)[O-]; O=C(N[CH]Br)NC[N+](=O)[O-] + [H]; 97.0
- fluoro: O=C(NCF)NC[N+](=O)[O-]; O=C(N[CH]F)NC[N+](=O)[O-] + [H]; 99.0